Computed deprotonation enthalpies of COC(=O)C(N)C1CC1 (gas phase, 298.15 K, machine-learned potential, ±0.5 kcal/mol)

ion formed: atom; deprotonation enthalpy (kcal/mol)
- COC(=O)[C-](N)C1CC1: C; 370.5
- COC(=O)C([NH-])C1CC1: N; 385.5